Conformers (calculated, isolated molecules, atoms numbered as in the SMILES, hydrogens last, machine-learned potential, ±0.4 kJ/mol)

NC(=O)CC(=O)Nc1cccc(C2CC2)c1:

| conformer | shape | relative energy (kJ/mol) |
| --- | --- | --- |
| 1 | H17-N1-C2-O3 -2°; N1-C2-C4-C5 -131°; C2-C4-C5-O6 146°; C4-C5-N7-C8 -179°; C5-N7-C8-C9 -172°; hydrogen bond N7-H···O3 1.92 Å | 0.0 |
| 2 | H17-N1-C2-O3 1°; N1-C2-C4-C5 130°; C2-C4-C5-O6 -146°; C4-C5-N7-C8 179°; C5-N7-C8-C9 175°; hydrogen bond N7-H···O3 1.92 Å | 1.6 |
| 3 | H17-N1-C2-O3 168°; N1-C2-C4-C5 47°; C2-C4-C5-O6 -57°; C4-C5-N7-C8 179°; C5-N7-C8-C9 -1°; hydrogen bond N1-H···O6 2.05 Å | 4.7 |
| 4 | H17-N1-C2-O3 -2°; N1-C2-C4-C5 -126°; C2-C4-C5-O6 143°; C4-C5-N7-C8 -179°; C5-N7-C8-C9 2°; hydrogen bond N7-H···O3 1.94 Å | 6.0 |
| 5 | H17-N1-C2-O3 -178°; N1-C2-C4-C5 -129°; C2-C4-C5-O6 145°; C4-C5-N7-C8 -179°; C5-N7-C8-C9 -173°; hydrogen bond N7-H···O3 1.92 Å | 6.0 |

NC(=O)CC(=O)Nc1cccc(F)c1:

| conformer | shape | relative energy (kJ/mol) |
| --- | --- | --- |
| 1 | H15-N1-C2-O3 178°; N1-C2-C4-C5 131°; C2-C4-C5-O6 -146°; C4-C5-N7-C8 178°; C5-N7-C8-C9 179°; hydrogen bond N7-H···O3 1.91 Å | 0.0 |
| 2 | H15-N1-C2-O3 -1°; N1-C2-C4-C5 -131°; C2-C4-C5-O6 146°; C4-C5-N7-C8 -180°; C5-N7-C8-C9 4°; hydrogen bond N7-H···O3 1.91 Å | 1.3 |
| 3 | H15-N1-C2-O3 -7°; N1-C2-C4-C5 -45°; C2-C4-C5-O6 60°; C4-C5-N7-C8 180°; C5-N7-C8-C9 -174°; hydrogen bond N1-H···O6 2.07 Å | 5.2 |
| 4 | H15-N1-C2-O3 -168°; N1-C2-C4-C5 -48°; C2-C4-C5-O6 58°; C4-C5-N7-C8 -179°; C5-N7-C8-C9 -1°; hydrogen bond N1-H···O6 2.06 Å | 6.7 |

NC(=O)CC(=O)Nc1cccc(N)c1:

| conformer | shape | relative energy (kJ/mol) |
| --- | --- | --- |
| 1 | H15-N1-C2-O3 -175°; N1-C2-C4-C5 -129°; C2-C4-C5-O6 145°; C4-C5-N7-C8 -179°; C5-N7-C8-C9 -176°; hydrogen bond N7-H···O3 1.93 Å | 0.0 |
| 2 | H15-N1-C2-O3 -168°; N1-C2-C4-C5 -48°; C2-C4-C5-O6 61°; C4-C5-N7-C8 178°; C5-N7-C8-C9 -174°; hydrogen bond N1-H···O6 2.06 Å | 2.4 |
| 3 | H15-N1-C2-O3 176°; N1-C2-C4-C5 128°; C2-C4-C5-O6 -146°; C4-C5-N7-C8 179°; C5-N7-C8-C9 -6°; hydrogen bond N7-H···O3 1.93 Å | 2.6 |
| 4 | H15-N1-C2-O3 168°; N1-C2-C4-C5 47°; C2-C4-C5-O6 -58°; C4-C5-N7-C8 180°; C5-N7-C8-C9 -2°; hydrogen bond N1-H···O6 2.05 Å | 5.4 |